## Dissociation curves, computed (isolated molecules, molecules kept rigid in the shapes that they have in contact, zero with the same shapes far apart, machine-learned potential, ±0.4 kJ/mol)

### COC=O (methyl formate) and C1CCCC1 (cyclopentane), C···C

distance (Å),interaction energy (kJ/mol)
3.15,-4.3
3.35,-9.5
3.55,-10.6
3.75,-10.0
3.95,-8.7
4.25,-6.5
4.55,-4.8
5.05,-2.8
5.55,-1.6
6.55,-0.6
7.55,-0.3
9.55,-0.1

### FCOCBr and CS (methanethiol), Br···S

distance (Å),interaction energy (kJ/mol)
3.59,-15.7
3.79,-20.9
3.99,-22.2
4.19,-21.3
4.39,-19.4
4.69,-16.0
4.99,-12.6
5.49,-8.2
5.99,-5.3
6.99,-2.3
7.99,-1.1
9.99,-0.3

### C[C@@H](Br)C(=O)O and CC#N (acetonitrile), H···N

distance (Å),interaction energy (kJ/mol)
1.52,-14.2
1.72,-34.9
1.92,-39.3
2.12,-37.0
2.32,-32.3
2.62,-25.0
2.92,-18.9
3.42,-12.0
3.92,-7.9
4.92,-3.8
5.92,-2.1
7.92,-0.9